**Conformers, computed (gas phase, atoms numbered as in the SMILES, hydrogens last, machine-learned potential, ±0.4 kJ/mol)**

**C=CC(F)(F)Nc1ncnc(C#N)c1OC**

{"conformer": "1", "shape": "C1-C2-C3-F4 123°; C2-C3-N6-C7 -63°; C3-N6-C7-N8 13°; C11-C14-O15-C16 76°", "delta_e_kj_per_mol": 0.00}
{"conformer": "2", "shape": "C1-C2-C3-F4 -4°; C2-C3-N6-C7 -68°; C3-N6-C7-N8 10°; C11-C14-O15-C16 75°", "delta_e_kj_per_mol": 2.65}
{"conformer": "3", "shape": "C1-C2-C3-F4 -5°; C2-C3-N6-C7 -69°; C3-N6-C7-N8 12°; C11-C14-O15-C16 71°", "delta_e_kj_per_mol": 2.71}
{"conformer": "4", "shape": "C1-C2-C3-F4 119°; C2-C3-N6-C7 65°; C3-N6-C7-N8 -8°; C11-C14-O15-C16 66°", "delta_e_kj_per_mol": 3.25}
{"conformer": "5", "shape": "C1-C2-C3-F4 102°; C2-C3-N6-C7 -72°; C3-N6-C7-N8 15°; C11-C14-O15-C16 -69°", "delta_e_kj_per_mol": 3.32}

**C=CC(F)(F)c1cc(Cl)nn1[Si](C)(C)C/C=C/C(=O)OC**

{"conformer": "1", "shape": "C1-C2-C3-F4 -132°; C2-C3-C6-C7 4°; N10-N11-Si12-C13 165°; N11-Si12-C15-C16 -48°; Si12-C15-C16-C17 94°", "delta_e_kj_per_mol": 0.00}
{"conformer": "2", "shape": "C1-C2-C3-F4 116°; C2-C3-C6-C7 94°; N10-N11-Si12-C13 97°; N11-Si12-C15-C16 178°; Si12-C15-C16-C17 103°", "delta_e_kj_per_mol": 5.63}
{"conformer": "3", "shape": "C1-C2-C3-F4 9°; C2-C3-C6-C7 -4°; N10-N11-Si12-C13 84°; N11-Si12-C15-C16 -68°; Si12-C15-C16-C17 101°", "delta_e_kj_per_mol": 5.72}
{"conformer": "4", "shape": "C1-C2-C3-F4 109°; C2-C3-C6-C7 109°; N10-N11-Si12-C13 167°; N11-Si12-C15-C16 54°; Si12-C15-C16-C17 103°", "delta_e_kj_per_mol": 7.61}
{"conformer": "5", "shape": "C1-C2-C3-F4 126°; C2-C3-C6-C7 15°; N10-N11-Si12-C13 145°; N11-Si12-C15-C16 174°; Si12-C15-C16-C17 100°", "delta_e_kj_per_mol": 8.65}